Bonds broken and formed, computed (gas phase, 298.15 K, bond dissociation enthalpies in kJ/mol, machine-learned potential, ±2 kJ/mol):

COC(=O)C(N)C#N + O (water) -> N#CC(N)C(=O)OCO + [H][H] (hydrogen); broken C-H in COC(=O)C(N)C#N 420, O-H in O (water) 496; formed C-O in N#CC(N)C(=O)OCO 421, H-H in [H][H] (hydrogen) 435; ΔH 916 - 856 = 60 kJ/mol